Geometry and vibrations, computed (isolated molecules, Å, at the energy minimum)

COC(=O)[C@H]1CCN[C@@H](C(C)(C)C)C1, C11H21NO2:

Vibrational wavenumbers, cm⁻¹: 25, 45, 88, 94, 124, 157, 174, 208, 227, 250, 269, 271, 297, 299, 315, 348, 355, 372, 400, 444, 474, 508, 540, 566, 684, 770, 784, 810, 849, 884, 910, 940, 950, 953, 960, 962, 987, 1031, 1043, 1044, 1076, 1104, 1137, 1154, 1173, 1186, 1188, 1209, 1221, 1239, 1255, 1273, 1292, 1302, 1321, 1332, 1357, 1375, 1380, 1396, 1401, 1407, 1426, 1429, 1478, 1479, 1486, 1490, 1494, 1495, 1496, 1502, 1508, 1509, 1512, 1525, 1534, 1791, 2879, 2929, 3021, 3025, 3028, 3034, 3044, 3064, 3066, 3082, 3096, 3100, 3103, 3104, 3106, 3114, 3123, 3125, 3145, 3177, 3547
Zero-point energy: 827.0 kJ/mol
Entropy at 298.15 K (vibrations below 60 cm^-1 counted as 60): 510.4 J/(mol K)
Rotational constants (GHz): 1.382, 0.354, 0.310

35
COC(=O)[C@H]1CCN[C@@H](C(C)(C)C)C1
C 1.3734 -2.6730 1.8250
H 3.2498 -0.8376 2.3574
H 1.7073 -0.1872 2.9157
H 0.8232 0.3496 -1.0427
O 0.0000 2.7967 -1.7468
H -2.9382 0.4048 -1.2775
H -2.4622 -1.0258 0.6546
H -0.2979 -0.5166 1.6543
H -3.2391 4.4674 -2.1489
C 2.4539 -1.6058 -0.1482
C -1.9419 -1.2333 -0.2947
H -1.5600 4.8837 -1.7051
H 3.3581 -2.1433 0.1422
O -2.2010 2.9424 -1.3400
H 2.3170 -3.0131 2.2522
C 1.5849 -1.3507 1.0823
N -0.5803 -1.7044 -0.0742
C -1.9243 0.0374 -1.1235
H -0.6202 -2.5856 0.4181
C 2.3094 -0.3936 2.0289
C -0.9950 2.3543 -1.2307
H -1.5876 1.3555 0.5245
H 2.5443 0.5539 1.5469
H -1.4836 -0.1787 -2.0994
H 1.9172 -2.2023 -0.8845
C 0.3084 0.5427 -0.1013
H 0.6584 -2.5563 2.6426
H -2.4982 -2.0135 -0.8136
H -1.8685 3.9072 -3.1478
C 0.2135 -0.7517 0.7012
H 0.8839 1.2925 0.4394
H 1.0212 -3.4640 1.1624
H 2.7616 -0.6733 -0.6202
C -2.2096 4.1286 -2.1401
C -1.0779 1.0934 -0.4084

Cl[C@H]1CCc2n[nH]nc2C1, C6H8ClN3:

Vibrational wavenumbers, cm⁻¹: 68, 159, 232, 288, 330, 347, 413, 478, 510, 578, 646, 682, 711, 724, 777, 869, 914, 951, 988, 1003, 1054, 1106, 1174, 1186, 1188, 1206, 1234, 1241, 1294, 1322, 1347, 1363, 1382, 1409, 1466, 1478, 1484, 1495, 1560, 1574, 3032, 3037, 3061, 3104, 3110, 3113, 3116, 3687
Zero-point energy: 379.7 kJ/mol
Entropy at 298.15 K (vibrations below 60 cm^-1 counted as 60): 371.6 J/(mol K)
Rotational constants (GHz): 2.229, 0.884, 0.792

18
Cl[C@H]1CCc2n[nH]nc2C1
C 0.7637 -0.6621 -0.5534
H 1.7766 -3.4428 0.1311
H -0.7339 -0.0498 2.3863
H 1.5176 1.2402 -1.1327
H 0.5464 0.4525 -2.3703
N 0.4701 -2.1740 1.0458
C 0.6325 0.6201 -1.2987
H -0.5471 2.4147 -1.1331
N 1.3196 -2.5503 0.1009
N 1.5401 -1.6928 -0.8845
Cl -2.0841 0.7068 -1.5020
C -0.6886 1.3602 0.7424
C 0.1003 -0.9588 0.6423
H -1.8905 -0.3944 1.1088
H 0.2396 1.7885 1.1313
H -1.5068 2.0048 1.0589
C -0.5811 1.3880 -0.7798
C -0.8746 -0.0510 1.3067

CC(C)Nc1nsc(C(F)(F)F)n1, C6H8F3N3S:

Vibrational wavenumbers, cm⁻¹: 28, 44, 63, 95, 134, 171, 232, 248, 268, 269, 339, 352, 361, 395, 435, 464, 517, 522, 570, 663, 669, 744, 755, 772, 856, 882, 937, 958, 980, 1052, 1094, 1165, 1186, 1212, 1217, 1220, 1275, 1337, 1367, 1392, 1407, 1425, 1481, 1492, 1496, 1511, 1518, 1577, 1599, 3033, 3035, 3072, 3108, 3117, 3130, 3136, 3629
Zero-point energy: 394.8 kJ/mol
Entropy at 298.15 K (vibrations below 60 cm^-1 counted as 60): 473.8 J/(mol K)
Rotational constants (GHz): 1.710, 0.336, 0.310

21
CC(C)Nc1nsc(C(F)(F)F)n1
C 0.6288 -0.2066 -2.4309
C 0.1861 0.9827 -1.5884
H 0.7709 2.4673 -3.0334
C 0.9185 2.2539 -1.9765
F -1.8735 -2.6150 3.9083
N -1.5095 -0.6064 0.0494
C -0.3775 -0.1186 0.5305
H 0.4059 -0.0302 -3.4828
H -0.8868 1.1261 -1.7186
N 0.0159 -0.4723 1.8012
H 1.3189 0.8795 0.2065
H 1.7039 -0.3620 -2.3302
F -0.7547 -0.9058 4.5972
S -2.1849 -1.5528 1.2110
H 0.1119 -1.1119 -2.1188
H 0.5629 3.1016 -1.3943
C -0.8978 -1.2598 2.2862
H 1.9914 2.1425 -1.8069
N 0.3938 0.7491 -0.1660
C -0.8039 -1.8507 3.6638
F 0.2798 -2.6107 3.7928